**Geometry, calculated (isolated molecules, Å, at the energy minimum)**

41
C14H24ClNO
C -0.65 -0.89 -0.32
H -1.31 1.03 0.30
C 1.99 0.20 1.08
C -2.06 -2.54 -1.17
C -1.62 -2.95 0.25
H 2.66 1.23 2.85
C -0.32 -1.59 2.08
H -2.40 -3.50 0.77
H 1.69 2.58 -0.26
H 0.64 -0.06 3.27
C -1.25 -1.62 0.88
O 2.31 -0.79 0.46
H 0.58 1.71 1.54
H -3.13 -2.61 -1.32
N -1.61 -1.18 -1.40
C 0.11 1.43 -1.25
H 0.61 -2.12 1.83
C 3.01 1.00 1.85
C 1.10 0.69 -2.15
C -0.04 -0.13 2.42
C 0.74 2.74 -0.78
H 0.96 3.37 -1.64
Cl -1.37 -3.67 -2.40
H 2.01 0.41 -1.62
C -0.36 0.58 -0.03
H -0.97 0.35 2.71
H 3.17 1.96 1.34
H -2.17 -1.08 1.15
H 1.38 1.33 -2.99
C 0.55 0.66 1.22
H -2.40 -0.56 -1.34
H -0.77 -2.09 2.94
C -1.10 1.81 -2.11
H 0.29 -1.38 -0.59
H -0.74 -3.59 0.19
H 3.95 0.46 1.89
H 0.66 -0.22 -2.56
H -1.86 2.32 -1.51
H -0.80 2.49 -2.90
H -1.55 0.93 -2.58
H 0.08 3.29 -0.12
SMILES: CC(=O)[C@@H]1CC[C@@H]2C[C@H](Cl)N[C@H]2[C@@H]1C(C)(C)C